Reaction energies (computed, gas phase, 298.15 K, ±1.5 to 3 kJ/mol)

reaction: type | reaction enthalpy (kJ/mol) | Gibbs energy of reaction (kJ/mol)
CS(=O)C(O)(CO)C(N)=O ⇌ CS(=O)C(O)(C#N)CO + water, O: reverse of the addition of water to the C≡N bond | 109.4 | 58.5
acetonitrile, CC#N + CS(=O)C(O)CO ⇌ CS(=O)C(O)(C#N)CO + methane, C: reverse of the exchange of groups with methane | 8.0 | 13.5
hydrogen cyanide, C#N + CS(=O)C(C)(O)CO ⇌ CS(=O)C(O)(C#N)CO + methane, C: reverse of the exchange of groups with methane | -1.8 | -0.6
CS(=O)C(C#N)=CO + water, O ⇌ CS(=O)C(O)(C#N)CO: reverse of the loss of water | -5.3 | 43.3
N#CC(O)(CO)S(=O)CCl + hydrogen chloride, Cl ⇌ CS(=O)C(O)(C#N)CO + chlorine, ClCl: reverse of the chlorination of a saturated carbon | 84.0 | 80.9
CS(=O)C(O)(C#N)C(O)Cl + hydrogen chloride, Cl ⇌ CS(=O)C(O)(C#N)CO + chlorine, ClCl: reverse of the chlorination of a saturated carbon | 124.3 | 121.3
CS(=O)C(O)(C#N)C=O + hydrogen, [H][H] ⇌ CS(=O)C(O)(C#N)CO: reverse of the loss of hydrogen from the alcohol | -106.1 | -66.1
O=S1CCC2CNCCC21 + water, O ⇌ C1CC2SCCC2CN1 + hydrogen peroxide, OO: reverse of the oxidation of the sulfur atom with hydrogen peroxide | 216.6 | 212.3
ClC1CNCC2CCSC12 + hydrogen chloride, Cl ⇌ C1CC2SCCC2CN1 + chlorine, ClCl: reverse of the chlorination of a saturated carbon | 133.7 | 130.6
ClC1CC2CNCCC2S1 + hydrogen chloride, Cl ⇌ C1CC2SCCC2CN1 + chlorine, ClCl: reverse of the chlorination of a saturated carbon | 123.0 | 120.6
NCBr + hydrogen bromide, Br ⇌ BrCBr + ammonia, N: reverse of the exchange of bromine for amino | 19.2 | 18.2
ClC(Br)Br + hydrogen chloride, Cl ⇌ BrCBr + chlorine, ClCl: reverse of the chlorination of a saturated carbon | 95.0 | 94.6
ClCBr + hydrogen bromide, Br ⇌ BrCBr + hydrogen chloride, Cl: reverse of the exchange of bromine for chlorine | -7.6 | -5.8
Nc1cc(C#CCCl)no1 + hydrogen chloride, Cl ⇌ CC#Cc1cc(N)on1 + chlorine, ClCl: reverse of the chlorination of a saturated carbon | 98.1 | 94.5
CC#Cc1noc(N)c1[N+](=O)[O-] + water, O ⇌ CC#Cc1cc(N)on1 + nitric acid, O[N+](=O)[O-]: reverse of the nitration of the aromatic ring with nitric acid | 127.1 | 121.4
CC=Cc1cc(N)on1 ⇌ CC#Cc1cc(N)on1 + hydrogen, [H][H]: reverse of the hydrogenation of the C#C bond to C=C | 177.2 | 136.6
CC#Cc1noc(N)c1Cl + hydrogen chloride, Cl ⇌ CC#Cc1cc(N)on1 + chlorine, ClCl: reverse of the chlorination of the aromatic ring | 107.0 | 105.5